**Calculated conformers (isolated molecules, atoms numbered as in the SMILES, hydrogens last, ±0.1 kcal/mol)**

N#CCCOC(=O)/C=C/Br

conformer	shape	ΔE (kcal/mol)
1	C2-C3-C4-O5 60°; C3-C4-O5-C6 79°; C4-O5-C6-O7 0°; O5-C6-C8-C9 -178°	0.00
2	C2-C3-C4-O5 174°; C3-C4-O5-C6 80°; C4-O5-C6-O7 -1°; O5-C6-C8-C9 -180°	0.09
3	C2-C3-C4-O5 59°; C3-C4-O5-C6 79°; C4-O5-C6-O7 1°; O5-C6-C8-C9 5°	0.19
4	C2-C3-C4-O5 174°; C3-C4-O5-C6 80°; C4-O5-C6-O7 -2°; O5-C6-C8-C9 -1°	0.56
5	C2-C3-C4-O5 180°; C3-C4-O5-C6 179°; C4-O5-C6-O7 0°; O5-C6-C8-C9 180°	0.57

N#CCCOC(=O)/C=C\Br

conformer	shape	ΔE (kcal/mol)
1	C2-C3-C4-O5 59°; C3-C4-O5-C6 78°; C4-O5-C6-O7 0°; O5-C6-C8-C9 -178°	0.00
2	C2-C3-C4-O5 173°; C3-C4-O5-C6 79°; C4-O5-C6-O7 -1°; O5-C6-C8-C9 177°	0.20
3	C2-C3-C4-O5 -63°; C3-C4-O5-C6 -180°; C4-O5-C6-O7 1°; O5-C6-C8-C9 -176°	0.56
4	C2-C3-C4-O5 180°; C3-C4-O5-C6 -180°; C4-O5-C6-O7 0°; O5-C6-C8-C9 180°	0.75
5	C2-C3-C4-O5 -180°; C3-C4-O5-C6 179°; C4-O5-C6-O7 0°; O5-C6-C8-C9 0°	1.31